## Computed isomers (isolated molecules, 298.15 K)

### C5H9FO (±0.3 kcal/mol)

| isomer | ΔH relative to the lowest isomer listed (kcal/mol) |
| --- | --- |
| CC(C)[C@H]1O[C@@H]1F | 21.1 |
| OCC[C@H]1C[C@@H]1F | 27.5 |
| O[C@H]1CCC[C@H]1F | 0.0 |

### C15H19N3S (±0.3 kcal/mol)

| isomer | ΔH relative to the lowest isomer listed (kcal/mol) |
| --- | --- |
| CC(C)c1cccc(/N=C\c2csnn2)c1C(C)C | 2.8 |
| CC(C)c1cccc(/N=C/c2csnn2)c1C(C)C | 0.0 |

### C8H14O2 (±0.5 kcal/mol)

| isomer | ΔH relative to the lowest isomer listed (kcal/mol) |
| --- | --- |
| CC(C)CO/C=C/[C@H]1CO1 | 32.5 |
| C=CCCC(O)(O)C(=C)C | 5.7 |
| CC(C)(C)[C@H](O)/C=C/C=O | 0.0 |

### C7H11NO2 (±0.2 kcal/mol)

| isomer | ΔH relative to the lowest isomer listed (kcal/mol) |
| --- | --- |
| O=C[C@H]1CCC[C@@H](C=O)N1 | 0.3 |
| O=C[C@H]1CCC[C@H](C=O)N1 | 0.0 |

### C4H7NO (±0.3 kcal/mol)

| isomer | ΔH relative to the lowest isomer listed (kcal/mol) |
| --- | --- |
| C/C=C/C(N)=O | 0.0 |
| CC(C)C#[N+][O-] | 59.1 |
| NC/C=C/C=O | 23.8 |
| C=CC/C=N/O | 55.4 |

### C6H10N4O2 (±0.2 kcal/mol)

| isomer | ΔH relative to the lowest isomer listed (kcal/mol) |
| --- | --- |
| NC/C(=N\O)c1ncc(CN)o1 | 0.0 |
| NC/C(=N/O)c1ncc(CN)o1 | 0.0 |

### C8H7NO4S (±0.2 kcal/mol)

| isomer | ΔH relative to the lowest isomer listed (kcal/mol) |
| --- | --- |
| C=C[C@H]1Oc2snc(O)c2[C@H]1C(=O)O | 1.2 |
| C=C[C@H]1Oc2snc(O)c2[C@@H]1C(=O)O | 0.0 |

### C9H19N (±0.2 kcal/mol)

| isomer | ΔH relative to the lowest isomer listed (kcal/mol) |
| --- | --- |
| CCC/N=C\CC(C)(C)C | 3.2 |
| CCC/N=C/CC(C)(C)C | 0.0 |